**Acidities (computed, gas phase, 298.15 K, from a machine-learned potential, ±2 kJ/mol)**

**CC(=O)CBCCl**

ion formed: atom; deprotonation enthalpy (kJ/mol)
- CC(=O)[CH-]BCCl: C; 1407.6

**CC(=O)CBc1cccs1**

- CC(=O)[CH-]Bc1cccs1: C; 1404.5